Bond dissociation enthalpy by substituent, calculated (gas phase, 298.15 K, machine-learned potential, ±0.5 kcal/mol)

substituent	molecule	product	bond dissociation enthalpy (kcal/mol)
methylsulfonyl	CC(C)(C)CCCCCS(C)(=O)=O	[CH2]CCC(C)(C)C + [CH2]CS(C)(=O)=O	88.2
amino	CC(C)(C)CCCCCN	[CH2]CCC(C)(C)C + [CH2]CN	88.9
vinyl	C=CCCCCCC(C)(C)C	[CH2]CC=C + [CH2]CCC(C)(C)C	89.3
carboxy	CC(C)(C)CCCCCC(=O)O	[CH2]CCC(C)(C)C + [CH2]CC(=O)O	89.4
cyano	CC(C)(C)CCCCCC#N	[CH2]CCC(C)(C)C + [CH2]CC#N	90.9

substituent	molecule	product	bond dissociation enthalpy (kcal/mol)
ethynyl	C#CC(C)CCCc1ccccc1	C#C[CH]CCCc1ccccc1 + [CH3]	78.0
dimethylamino	CC(CCCc1ccccc1)N(C)C	[CH3] + CN(C)[CH]CCCc1ccccc1	80.6
carbamoyl	CC(CCCc1ccccc1)C(N)=O	[CH3] + NC(=O)[CH]CCCc1ccccc1	83.7
acetoxy	CC(=O)OC(C)CCCc1ccccc1	CC(=O)O[CH]CCCc1ccccc1 + [CH3]	90.1
phosphonooxy	CC(CCCc1ccccc1)OP(=O)(O)O	[CH3] + O=P(O)(O)O[CH]CCCc1ccccc1	90.6

substituent	molecule	product	bond dissociation enthalpy (kcal/mol)
silyl	CC([SiH3])OS(C)(=O)=O	C[C]([SiH3])OS(C)(=O)=O + [H]	92.9
chloro	CC(Cl)OS(C)(=O)=O	C[C](Cl)OS(C)(=O)=O + [H]	99.1
isopropyl	CC(C)C(C)OS(C)(=O)=O	C[C](OS(C)(=O)=O)C(C)C + [H]	99.2
bromo	CC(Br)OS(C)(=O)=O	C[C](Br)OS(C)(=O)=O + [H]	99.6
acetoxy	CC(=O)OC(C)OS(C)(=O)=O	C[C](OC(C)=O)OS(C)(=O)=O + [H]	100.9